Conformers, calculated (isolated molecules, atoms numbered as in the SMILES, hydrogens last, from a machine-learned potential, ±0.004 eV)

**COCOc1cccc(O)c1**

| conformer | shape | energy above the lowest (eV) |
| --- | --- | --- |
| 1 | C1-O2-C3-O4 64°; O2-C3-O4-C5 73°; C3-O4-C5-C6 171°; C8-C9-O10-H20 1° | 0.000 |
| 2 | C1-O2-C3-O4 -64°; O2-C3-O4-C5 -74°; C3-O4-C5-C6 11°; C8-C9-O10-H20 180° | 0.002 |
| 3 | C1-O2-C3-O4 -64°; O2-C3-O4-C5 -75°; C3-O4-C5-C6 12°; C8-C9-O10-H20 0° | 0.002 |
| 4 | C1-O2-C3-O4 68°; O2-C3-O4-C5 -180°; C3-O4-C5-C6 178°; C8-C9-O10-H20 0° | 0.091 |
| 5 | C1-O2-C3-O4 69°; O2-C3-O4-C5 -179°; C3-O4-C5-C6 -3°; C8-C9-O10-H20 -179° | 0.094 |

**COCOc1cccc([N+](=O)[O-])c1**

| conformer | shape | energy above the lowest (eV) |
| --- | --- | --- |
| 1 | C1-O2-C3-O4 -65°; O2-C3-O4-C5 -71°; C3-O4-C5-C6 -173°; C8-C9-N10-O11 -1° | 0.000 |
| 2 | C1-O2-C3-O4 -66°; O2-C3-O4-C5 -72°; C3-O4-C5-C6 9°; C8-C9-N10-O11 180° | 0.006 |
| 3 | C1-O2-C3-O4 69°; O2-C3-O4-C5 179°; C3-O4-C5-C6 179°; C8-C9-N10-O11 2° | 0.096 |
| 4 | C1-O2-C3-O4 179°; O2-C3-O4-C5 -74°; C3-O4-C5-C6 -172°; C8-C9-N10-O11 -180° | 0.120 |
| 5 | C1-O2-C3-O4 -69°; O2-C3-O4-C5 -180°; C3-O4-C5-C6 3°; C8-C9-N10-O11 -178° | 0.122 |

**COc1cccc(OCC(=O)O)c1**

| conformer | shape | energy above the lowest (eV) |
| --- | --- | --- |
| 1 | C1-O2-C3-C4 -1°; C6-C7-O8-C9 180°; C7-O8-C9-C10 180°; O8-C9-C10-O11 179°; C9-C10-O12-H22 0° | 0.000 |
| 2 | C1-O2-C3-C4 -180°; C6-C7-O8-C9 0°; C7-O8-C9-C10 -75°; O8-C9-C10-O11 -8°; C9-C10-O12-H22 177° | 0.006 |
| 3 | C1-O2-C3-C4 0°; C6-C7-O8-C9 -178°; C7-O8-C9-C10 -76°; O8-C9-C10-O11 -5°; C9-C10-O12-H22 178° | 0.009 |
| 4 | C1-O2-C3-C4 0°; C6-C7-O8-C9 179°; C7-O8-C9-C10 -70°; O8-C9-C10-O11 159°; C9-C10-O12-H22 -179° | 0.010 |
| 5 | C1-O2-C3-C4 0°; C6-C7-O8-C9 0°; C7-O8-C9-C10 -180°; O8-C9-C10-O11 180°; C9-C10-O12-H22 0° | 0.014 |